Conformers of CN(C)[C@@H]1C[C@@H]1C[C@]12CCC[C@H]1[C@@](/C=N\O)(/C=N/O)NCS2, calculated (isolated molecules, atoms numbered as in the SMILES, hydrogens last, from a machine-learned potential, ±0.4 kJ/mol)

| conformer | shape | ΔE (kJ/mol) |
| --- | --- | --- |
| 1 | C1-N2-C4-C5 -81°; C5-C6-C7-C8 87°; C6-C7-C8-C9 -55°; C12-C13-C14-N15 58°; C14-N15-O16-H43 -180°; C7 on C8 axial; C9 on C8 equatorial; C11 on C12 axial; C14 on C13 axial; C17 on C13 equatorial | 0.0 |
| 2 | C1-N2-C4-C5 -79°; C5-C6-C7-C8 68°; C6-C7-C8-C9 49°; C12-C13-C14-N15 -178°; C14-N15-O16-H43 -176°; C7 on C8 axial; C9 on C8 equatorial; C11 on C12 axial; C14 on C13 axial; C17 on C13 equatorial; hydrogen bond N20-H···O16 2.12 Å | 2.8 |
| 3 | C1-N2-C4-C5 -80°; C5-C6-C7-C8 88°; C6-C7-C8-C9 55°; C12-C13-C14-N15 178°; C14-N15-O16-H43 -177°; hydrogen bond N20-H···O16 2.10 Å | 6.4 |
| 4 | C1-N2-C4-C5 -79°; C5-C6-C7-C8 83°; C6-C7-C8-C9 -157°; C12-C13-C14-N15 -170°; C14-N15-O16-H43 -177°; C7 on C8 axial; C9 on C8 equatorial; C11 on C12 axial; C14 on C13 axial; C17 on C13 equatorial; hydrogen bond N20-H···O16 2.13 Å | 13.7 |
| 5 | C1-N2-C4-C5 -79°; C5-C6-C7-C8 85°; C6-C7-C8-C9 174°; C12-C13-C14-N15 104°; C14-N15-O16-H43 176°; hydrogen bond N20-H···N18 2.13 Å | 17.6 |